Distorted molecules, computed positions (Å) and forces (eV/Å, ±0.009). Atoms in the order of the SMILES, hydrogens last

## CSC/C(=N/O)C(C)(C)C

Energy above the relaxed shape: 0.983 eV

{"atoms": ["C", "S", "C", "C", "N", "O", "C", "C", "C", "C", "H", "H", "H", "H", "H", "H", "H", "H", "H", "H", "H", "H", "H", "H", "H"],
 "positions": [[0.869, -3.005, -0.824], [-0.69, -2.224, -1.267], [-1.09, -1.444, 0.323], [-0.15, -0.321, 0.661], [0.731, -0.692, 1.519], [1.691, 0.292, 1.819], [-0.255, 1.04, -0.022], [0.976, 1.261, -0.91], [-0.365, 2.154, 1.028], [-1.502, 1.125, -0.906], [1.237, -3.495, -1.723], [0.719, -3.747, -0.043], [1.594, -2.266, -0.492], [-2.117, -1.1, 0.23], [-1.041, -2.201, 1.103], [2.231, -0.162, 2.469], [1.894, 1.236, -0.329], [0.899, 2.236, -1.396], [1.026, 0.496, -1.685], [-0.511, 3.106, 0.516], [0.523, 2.222, 1.645], [-1.485, 1.936, 1.872], [-1.524, 2.107, -1.38], [-1.499, 0.372, -1.691], [-2.418, 1.024, -0.322]],
 "forces": [[-0.001, -0.005, -0.031], [0.009, -0.004, -0.021], [0.009, 0.01, 0.027], [0.047, -0.034, 0.04], [-0.021, 0.0, -0.041], [-0.021, 0.02, -0.013], [-0.321, -0.086, 0.178], [0.053, 0.109, 0.075], [-2.774, -0.613, 2.007], [-0.033, 0.006, -0.005], [-0.008, 0.006, 0.019], [-0.001, -0.007, 0.009], [0.007, 0.007, 0.006], [-0.01, 0.003, 0.0], [-0.002, 0.009, -0.005], [0.002, -0.002, 0.011], [0.003, -0.007, -0.011], [0.002, -0.003, -0.017], [-0.031, -0.003, 0.01], [-0.262, -0.036, 0.162], [-0.199, -0.069, 0.234], [3.499, 0.706, -2.622], [0.003, -0.02, 0.006], [0.015, -0.001, -0.018], [0.033, 0.013, -0.001]]}

## O=C(CO)OCc1ccncc1

Energy above the relaxed shape: 0.938 eV

{"atoms": ["O", "C", "C", "O", "O", "C", "C", "C", "C", "N", "C", "C", "H", "H", "H", "H", "H", "H", "H", "H", "H"],
 "positions": [[-1.628, -0.52, 1.374], [-1.867, 0.288, 0.534], [-2.62, 1.541, 0.927], [-3.093, 1.505, 2.187], [-1.528, 0.237, -0.642], [-0.691, -0.911, -1.018], [0.777, -0.683, -0.713], [1.566, 0.017, -1.605], [2.9, 0.208, -1.276], [3.48, -0.194, -0.186], [2.734, -0.838, 0.734], [1.354, -1.146, 0.468], [-3.425, 1.628, 0.19], [-1.94, 2.442, 0.777], [-2.738, 0.766, 2.677], [-0.879, -1.028, -2.119], [-1.036, -1.776, -0.547], [1.223, 0.415, -2.49], [3.573, 0.835, -2.039], [3.172, -1.177, 1.602], [0.707, -1.697, 1.153]],
 "forces": [[0.526, -1.946, 1.697], [-1.764, 1.969, 4.876], [1.037, 1.057, -2.133], [-1.067, 0.393, 1.599], [2.067, -0.663, -5.893], [0.466, 0.991, -1.896], [-0.679, 0.071, -0.077], [1.044, -0.561, 1.652], [1.081, 2.102, -2.978], [0.595, -0.57, 2.03], [-2.773, 0.06, -2.995], [0.983, 0.304, 0.461], [-0.126, 0.25, 0.143], [-0.6, -1.045, -0.008], [0.359, -0.424, -0.159], [0.343, 0.317, 1.053], [-0.67, -1.15, 0.925], [-0.927, 0.672, -1.755], [-1.442, -1.538, 1.737], [1.072, -0.494, 1.676], [0.475, 0.204, 0.042]]}

## CS(=O)(=O)/C=C/C1CCC1

Energy above the relaxed shape: 4.608 eV

{"atoms": ["C", "S", "O", "O", "C", "C", "C", "C", "C", "C", "H", "H", "H", "H", "H", "H", "H", "H", "H", "H", "H", "H"],
 "positions": [[0.62, 3.792, -0.385], [-0.312, 2.637, -1.422], [0.529, 1.988, -2.479], [-1.588, 3.004, -1.58], [-0.725, 1.239, -0.122], [-0.052, 0.088, -0.28], [-0.382, -1.105, 0.541], [0.912, -1.878, 1.071], [0.058, -3.111, 0.899], [-0.736, -2.504, -0.168], [0.099, 3.916, 0.334], [1.718, 3.319, -0.048], [0.813, 4.698, -1.085], [-1.312, 1.566, 0.664], [0.486, -0.227, -1.202], [-0.956, -0.847, 1.257], [1.7, -1.777, 0.517], [1.262, -1.562, 2.156], [0.664, -4.082, 0.629], [-0.346, -3.535, 1.736], [-0.336, -2.526, -1.287], [-1.811, -2.673, -0.106]],
 "forces": [[9.516, -1.762, -10.472], [8.554, -8.097, 2.532], [-1.826, 2.425, 2.165], [-7.856, 4.322, -2.47], [4.173, 0.849, -3.353], [-1.719, -1.051, -0.757], [5.828, -1.776, -5.378], [-4.756, 1.214, 6.223], [5.005, -3.964, -1.918], [-1.464, 2.424, -1.65], [-6.573, 2.127, 9.077], [-3.119, 1.088, -1.174], [-0.371, -1.272, 1.576], [-1.2, 0.342, 1.413], [0.033, 1.196, 0.642], [-4.233, 1.192, 5.064], [4.225, 0.322, -3.685], [-0.831, -0.755, -1.925], [-0.687, 1.6, -0.192], [-2.028, 0.035, 2.312], [-0.718, -0.173, 2.557], [0.048, -0.284, -0.587]]}

## CO/C(CC(F)(F)F)=N\CNC(C)=O

Energy above the relaxed shape: 4.109 eV

{"atoms": ["C", "O", "C", "C", "C", "F", "F", "F", "N", "C", "N", "C", "C", "O", "H", "H", "H", "H", "H", "H", "H", "H", "H", "H", "H"],
 "positions": [[1.713, -1.807, -0.436], [1.551, -0.207, -0.678], [0.871, 0.365, 0.546], [1.288, -0.037, 1.976], [2.653, 0.415, 2.339], [2.913, 1.741, 2.064], [3.454, -0.232, 1.704], [2.81, 0.342, 3.603], [0.016, 1.235, 0.266], [-0.368, 1.439, -1.218], [-1.746, 1.017, -1.254], [-2.323, -0.094, -1.332], [-3.7, -0.323, -1.323], [-1.366, -1.053, -1.328], [2.407, -2.008, 0.392], [0.694, -2.136, -0.314], [2.131, -2.066, -1.35], [0.378, 0.504, 2.548], [1.119, -1.116, 2.102], [0.117, 0.838, -1.93], [-0.251, 2.524, -1.396], [-2.418, 1.862, -1.126], [-4.0, -1.067, -0.463], [-4.196, 0.504, -1.201], [-3.896, -0.625, -2.398]],
 "forces": [[-0.477, 3.683, 0.694], [-0.098, -2.613, 4.242], [1.977, -1.246, -3.58], [-4.917, 1.681, -0.787], [-4.442, 4.62, 0.664], [-0.654, -0.259, -0.351], [5.489, -3.977, -3.154], [0.834, -0.867, 3.329], [-0.684, 0.77, -0.783], [-0.396, -0.397, 2.688], [-2.582, 9.673, 0.249], [8.258, -7.479, 0.87], [-0.855, -5.608, -0.729], [-4.171, 1.507, -0.35], [-0.454, 0.191, -0.311], [-0.096, -0.334, 0.09], [0.605, -0.754, -1.495], [2.511, -1.099, -0.716], [0.543, 0.395, 0.121], [1.173, -0.623, -0.47], [-0.438, -0.722, -0.049], [1.529, -1.873, -0.293], [0.614, 1.119, -2.227], [-2.931, 4.692, 0.875], [-0.336, -0.48, 1.472]]}